# Proton affinities (computed, isolated molecules, 298.15 K, machine-learned potential, ±0.02 eV)

## CC(=O)n1cccn1

ion formed	atom	proton affinity (eV)
CC(=O)n1ccc[nH+]1	N	9.198
CC(=[OH+])n1cccn1	O	8.722

## CNC1CCC1

ion formed	atom	proton affinity (eV)
C[NH2+]C1CCC1	N	9.827

## COCC=CB(O)O

ion formed	atom	proton affinity (eV)
C[OH+]CC=CB(O)O	O	8.974
COCC=CB(O)[OH2+]	O	8.241